## Bond lengths and angles of CSCSSCS (computed, isolated molecules, atoms numbered as in the SMILES, hydrogens last)

bond: length (Å)
- C1-S2: 1.799
- S2-C3: 1.796
- C3-S4: 1.818
- S4-S5: 2.031
- S5-C6: 1.818
- C6-S7: 1.800

angle: value (degrees)
- C1-S2-C3: 99.2
- S2-C3-S4: 116.7
- C3-S4-S5: 102.8
- S4-S5-C6: 102.8
- S5-C6-S7: 108.8